# Electron affinities of radicals (calculated, gas phase, 298.15 K, from a machine-learned potential, ±2 kJ/mol)

radical: anion, electron affinity (kJ/mol)
[NH]C(=O)c1ccc([N+](=O)[O-])[nH]1: [NH-]C(=O)c1ccc([N+](=O)[O-])[nH]1, 356.8
NC(=O)C1=CC=C([N+](=O)[O-])[N]1: NC(=O)c1ccc([N+](=O)[O-])[n-]1, 367.9